Calculated conformers (isolated molecules, atoms numbered as in the SMILES, hydrogens last, ±0.4 kJ/mol)

COc1cccc2ccc(S(C)(=O)=O)cc12:

{"conformer": "1", "shape": "C1-O2-C3-C4 1°; C9-C10-S11-C12 86°", "delta_e_kj_per_mol": 0.00}
{"conformer": "2", "shape": "C1-O2-C3-C4 89°; C9-C10-S11-C12 -82°", "delta_e_kj_per_mol": 16.27}

CC(C)CC(=N)OCCC#N:

{"conformer": "1", "shape": "C1-C2-C4-C5 61°; C2-C4-C5-N6 -114°; C4-C5-O7-C8 -176°; C5-O7-C8-C9 75°; O7-C8-C9-C10 54°", "delta_e_kj_per_mol": 0.00}
{"conformer": "2", "shape": "C1-C2-C4-C5 60°; C2-C4-C5-N6 -120°; C4-C5-O7-C8 180°; C5-O7-C8-C9 -77°; O7-C8-C9-C10 -57°", "delta_e_kj_per_mol": 2.68}
{"conformer": "3", "shape": "C1-C2-C4-C5 178°; C2-C4-C5-N6 119°; C4-C5-O7-C8 -178°; C5-O7-C8-C9 177°; O7-C8-C9-C10 -63°", "delta_e_kj_per_mol": 4.84}
{"conformer": "4", "shape": "C1-C2-C4-C5 59°; C2-C4-C5-N6 -117°; C4-C5-O7-C8 -178°; C5-O7-C8-C9 180°; O7-C8-C9-C10 -179°", "delta_e_kj_per_mol": 5.64}
{"conformer": "5", "shape": "C1-C2-C4-C5 63°; C2-C4-C5-N6 -87°; C4-C5-O7-C8 179°; C5-O7-C8-C9 79°; O7-C8-C9-C10 60°", "delta_e_kj_per_mol": 5.80}